Computed positions (Å) and forces (meV/Å, ±9), distorted molecules. Atoms in the order of the SMILES, hydrogens last

**CP(C)C(=O)CCC(=O)O**

Energy above the relaxed shape: 1266 meV

21
positions, forces
C 0.465 2.261 -0.423 -1503 -1800 -3868
P 1.868 1.092 -0.314 -373 -697 1532
C 2.125 0.610 -2.019 833 -6 -693
C 0.884 -0.446 0.267 1610 342 -1247
O 1.029 -1.509 -0.317 -301 454 293
C 0.101 -0.345 1.516 -3425 1471 -548
C -0.957 -1.465 1.591 -1975 4348 -539
C -1.967 -1.223 0.489 -3190 -282 -1224
O -2.096 -0.332 -0.306 1727 1223 80
O -3.002 -2.134 0.419 3132 -1914 4086
H 0.139 2.638 0.484 -469 672 1808
H -0.473 1.702 -0.974 2168 1523 1315
H 0.809 3.087 -1.069 -314 -239 284
H 2.797 -0.257 -2.079 24 354 260
H 1.204 0.256 -2.461 -307 376 -455
H 2.626 1.468 -2.534 -698 -778 128
H 0.703 -0.472 2.340 1798 -103 1794
H -0.415 0.708 1.647 1029 -2049 -429
H -0.578 -2.357 1.323 1503 -3342 85
H -1.526 -1.360 2.523 362 -736 -132
H -3.565 -1.944 -0.268 -1631 1180 -2529

Bond to hydrogen, length, relaxed length, force on H away from its neighbour:
C1–H11 1.035 1.089 1977
C1–H12 1.223 1.089 -2951
C1–H13 1.104 1.089 -443
C3–H14 1.099 1.087 -279
C3–H15 1.081 1.088 324
C3–H16 1.119 1.090 -968
C6–H17 1.028 1.092 2503
C6–H18 1.180 1.089 -2326
C7–H19 1.006 1.088 3508
C7–H20 1.097 1.090 -370
O10–H21 0.908 0.966 3171

**NC(=O)N1C(=O)CC(=O)NC1=O**

Energy above the relaxed shape: 5027 meV

17
positions, forces
N -1.827 2.161 -0.590 -5300 90 -1390
C -1.772 0.807 -0.636 2180 629 -1666
O -2.475 0.032 -1.238 12 447 1115
N -0.386 0.433 -0.233 -4387 -7756 -8969
C 0.108 -0.849 -1.056 2056 1981 13269
O -0.182 -0.953 -2.089 -3190 -990 -12945
C 0.856 -1.888 -0.259 7081 1996 -2448
C 1.885 -1.244 0.798 -9657 2838 -2591
O 2.787 -1.668 1.335 5161 -2067 2084
N 1.184 -0.036 1.244 5757 969 5339
C 0.083 0.685 0.871 4515 5113 2983
O -0.138 1.865 1.177 651 159 4439
H -2.877 2.419 -0.820 3007 -124 760
H -1.358 2.586 0.187 188 201 283
H 0.261 -2.543 0.207 -2230 -2435 1696
H 1.645 -2.411 -0.995 -2280 691 1289
H 1.954 0.491 2.083 -3564 -1746 -3249

Bond to hydrogen, length, relaxed length, force on H away from its neighbour:
N1–H13 1.105 1.004 -3043
N1–H14 1.002 1.007 393
C7–H15 1.000 1.093 3712
C7–H16 1.199 1.085 -2593
N10–H17 1.255 1.009 -5093